**Tautomeric equilibria, calculated (isolated molecules, 298.15 K, ±0.9 to 4 kJ/mol)**

{"tautomer_a": "Cc1cccc(OCC=O)c1", "tautomer_b": "Cc1cccc(OC=CO)c1", "delta_h_a_to_b_kj_per_mol": 20.3, "delta_g_a_to_b_kj_per_mol": 20.7}
{"tautomer_a": "NC(=O)C1CCN(CO)CC1", "tautomer_b": "NC(O)=C1CCN(CO)CC1", "delta_h_a_to_b_kj_per_mol": 100.8, "delta_g_a_to_b_kj_per_mol": 101.5}
{"tautomer_a": "NC(=O)C1CCN(CO)CC1", "tautomer_b": "N=C(O)C1CCN(CO)CC1", "delta_h_a_to_b_kj_per_mol": 48.0, "delta_g_a_to_b_kj_per_mol": 50.8}
{"tautomer_a": "O=[N+]([O-])c1csc(O)n1", "tautomer_b": "O=c1[nH]c([N+](=O)[O-])cs1", "delta_h_a_to_b_kj_per_mol": -31.8, "delta_g_a_to_b_kj_per_mol": -31.7}
{"tautomer_a": "CCC=O", "tautomer_b": "CC=CO", "delta_h_a_to_b_kj_per_mol": 37.3, "delta_g_a_to_b_kj_per_mol": 35.4}
{"tautomer_a": "CC(=O)OC(CC#N)CS(C)=O", "tautomer_b": "C=C(O)OC(CC#N)CS(C)=O", "delta_h_a_to_b_kj_per_mol": 110.8, "delta_g_a_to_b_kj_per_mol": 113.1}
{"tautomer_a": "CC(=O)N=C[Si](C)(C)C", "tautomer_b": "C=C(O)N=C[Si](C)(C)C", "delta_h_a_to_b_kj_per_mol": 62.5, "delta_g_a_to_b_kj_per_mol": 66.3}
{"tautomer_a": "CC(=O)NC1CC(C(C)=O)C(=O)O1", "tautomer_b": "C=C(O)C1CC(N=C(C)O)OC1=O", "delta_h_a_to_b_kj_per_mol": 105.1, "delta_g_a_to_b_kj_per_mol": 109.1}
{"tautomer_a": "CC(=O)NC1CC(C(C)=O)C(=O)O1", "tautomer_b": "CC(=O)NC1CC(C(C)=O)=C(O)O1", "delta_h_a_to_b_kj_per_mol": 51.0, "delta_g_a_to_b_kj_per_mol": 48.6}
{"tautomer_a": "CC(=O)NC1CC(C(C)=O)C(=O)O1", "tautomer_b": "C=C(O)C1CC(NC(C)=O)OC1=O", "delta_h_a_to_b_kj_per_mol": 57.5, "delta_g_a_to_b_kj_per_mol": 60.7}
{"tautomer_a": "CC(=O)NC1CC(C(C)=O)C(=O)O1", "tautomer_b": "C=C(O)NC1CC(C(C)=O)C(=O)O1", "delta_h_a_to_b_kj_per_mol": 111.5, "delta_g_a_to_b_kj_per_mol": 111.4}
{"tautomer_a": "C#Cc1nnc(COC(=O)NC2CCCSC2)n1C#N", "tautomer_b": "C#Cc1nnc(COC(O)=NC2CCCSC2)n1C#N", "delta_h_a_to_b_kj_per_mol": 72.7, "delta_g_a_to_b_kj_per_mol": 76.1}
{"tautomer_a": "CC(=O)OC(F)Cc1ccccc1", "tautomer_b": "C=C(O)OC(F)Cc1ccccc1", "delta_h_a_to_b_kj_per_mol": 105.2, "delta_g_a_to_b_kj_per_mol": 108.0}
{"tautomer_a": "C=CCC(=O)CC=C", "tautomer_b": "CC=CC(=O)C=CC", "delta_h_a_to_b_kj_per_mol": -35.6, "delta_g_a_to_b_kj_per_mol": -35.7}
{"tautomer_a": "C=CCC(=O)CC=C", "tautomer_b": "C=CCC(=O)C=CC", "delta_h_a_to_b_kj_per_mol": -18.2, "delta_g_a_to_b_kj_per_mol": -19.5}
{"tautomer_a": "C=CCC(=O)CC=C", "tautomer_b": "C=CC=C(O)C=CC", "delta_h_a_to_b_kj_per_mol": -2.7, "delta_g_a_to_b_kj_per_mol": -2.3}
{"tautomer_a": "C=CCC(=O)CC=C", "tautomer_b": "C=CC=C(O)CC=C", "delta_h_a_to_b_kj_per_mol": 18.9, "delta_g_a_to_b_kj_per_mol": 20.4}
{"tautomer_a": "C#CCC(=O)C=C(O)c1cccs1", "tautomer_b": "C#CCC(O)=CC(=O)c1cccs1", "delta_h_a_to_b_kj_per_mol": -4.0, "delta_g_a_to_b_kj_per_mol": -3.9}
{"tautomer_a": "C#CCC(=O)C=C(O)c1cccs1", "tautomer_b": "C#CC=C(O)C=C(O)c1cccs1", "delta_h_a_to_b_kj_per_mol": 52.7, "delta_g_a_to_b_kj_per_mol": 51.7}
{"tautomer_a": "C#CCC(=O)C=C(O)c1cccs1", "tautomer_b": "C#CC=C(O)CC(=O)c1cccs1", "delta_h_a_to_b_kj_per_mol": 24.0, "delta_g_a_to_b_kj_per_mol": 24.5}
{"tautomer_a": "C#CCC(=O)C=C(O)c1cccs1", "tautomer_b": "C#CCC(=O)CC(=O)c1cccs1", "delta_h_a_to_b_kj_per_mol": 11.1, "delta_g_a_to_b_kj_per_mol": 8.4}
{"tautomer_a": "COC(CC(=O)O)(OC)c1ccco1", "tautomer_b": "COC(C=C(O)O)(OC)c1ccco1", "delta_h_a_to_b_kj_per_mol": 82.4, "delta_g_a_to_b_kj_per_mol": 83.8}